Computed conformers (isolated molecules, atoms numbered as in the SMILES, hydrogens last, ±0.4 kJ/mol)

C=C/C=C\[C@@H](CC#N)OC=C:

{"conformer": "1", "shape": "C1-C2-C3-C4 180°; C3-C4-C5-C6 100°; C4-C5-C6-C7 55°; C4-C5-O9-C10 74°; C5-O9-C10-C11 0°", "energy_above_the_lowest_kj_per_mol": 0.0}
{"conformer": "2", "shape": "C1-C2-C3-C4 179°; C3-C4-C5-C6 101°; C4-C5-C6-C7 -74°; C4-C5-O9-C10 160°; C5-O9-C10-C11 0°", "energy_above_the_lowest_kj_per_mol": 1.2}
{"conformer": "3", "shape": "C1-C2-C3-C4 179°; C3-C4-C5-C6 -80°; C4-C5-C6-C7 -173°; C4-C5-O9-C10 74°; C5-O9-C10-C11 -4°", "energy_above_the_lowest_kj_per_mol": 4.8}
{"conformer": "4", "shape": "C1-C2-C3-C4 -179°; C3-C4-C5-C6 114°; C4-C5-C6-C7 -177°; C4-C5-O9-C10 71°; C5-O9-C10-C11 174°", "energy_above_the_lowest_kj_per_mol": 6.1}
{"conformer": "5", "shape": "C1-C2-C3-C4 179°; C3-C4-C5-C6 100°; C4-C5-C6-C7 -70°; C4-C5-O9-C10 162°; C5-O9-C10-C11 156°", "energy_above_the_lowest_kj_per_mol": 7.0}

NN(CSc1nnon1)C(F)(F)F:

{"conformer": "1", "shape": "H14-N1-N2-C3 -88°; N1-N2-C3-S4 54°; N2-C3-S4-C5 96°; C3-S4-C5-N6 -167°; N1-N2-C10-F11 -62°", "energy_above_the_lowest_kj_per_mol": 0.0}
{"conformer": "2", "shape": "H14-N1-N2-C3 91°; N1-N2-C3-S4 -57°; N2-C3-S4-C5 87°; C3-S4-C5-N6 42°; N1-N2-C10-F11 60°", "energy_above_the_lowest_kj_per_mol": 0.7}
{"conformer": "3", "shape": "H14-N1-N2-C3 -89°; N1-N2-C3-S4 57°; N2-C3-S4-C5 -86°; C3-S4-C5-N6 119°; N1-N2-C10-F11 179°", "energy_above_the_lowest_kj_per_mol": 4.4}
{"conformer": "4", "shape": "H14-N1-N2-C3 -89°; N1-N2-C3-S4 66°; N2-C3-S4-C5 -153°; C3-S4-C5-N6 173°; N1-N2-C10-F11 178°", "energy_above_the_lowest_kj_per_mol": 5.5}
{"conformer": "5", "shape": "H14-N1-N2-C3 -85°; N1-N2-C3-S4 -70°; N2-C3-S4-C5 86°; C3-S4-C5-N6 31°; N1-N2-C10-F11 -62°", "energy_above_the_lowest_kj_per_mol": 6.4}